## Enthalpies of isomers (calculated, isolated molecules, 298.15 K)

### C3BrF3N2O2 (±0.5 kcal/mol)

isomer: ΔH relative to the lowest isomer listed (kcal/mol)
FC(F)(F)Oc1onnc1Br: 0.0
FC(F)(F)Oc1nonc1Br: 9.8

### C10H10O3 (±0.6 kcal/mol)

COCC(=O)C(=O)c1ccccc1: 0.0
O=C(O)[C@H]1C[C@@H]1/C=C/c1ccco1: 3.7

### C8H9F3O4 (±0.7 kcal/mol)

C=C[C@H](OC(=O)COC(C)=O)C(F)(F)F: 0.0
C=C[C@H](OC/C=C/C(=O)O)OC(F)(F)F: 18.6
C=CO[C@H](/C=C\OC(C)=O)OC(F)(F)F: 25.7
FC(F)(F)OCOCOCc1ccco1: 31.0
C=C(CO/C=C/OC(F)(F)F)OC(C)=O: 32.7
C=C(CO/C=C\OC(F)(F)F)C(=O)OC: 34.8

### C9H9NO2 (±0.2 kcal/mol)

C#C/C(=C\C=C)C(=O)NC(C)=O: 0.0
C#C/C(=C/C=C)C(=O)NC(C)=O: 2.9

### C7H5F3N2O2 (±0.6 kcal/mol)

NC(=O)c1ccc(OC(F)(F)F)cn1: 0.0
O=C(COC(F)(F)F)c1ccncn1: 23.0
CC(=O)Oc1ccc(C(F)(F)F)nn1: 33.2
CC(=O)c1cnnc(OC(F)(F)F)c1: 39.8
CC(=O)c1nnccc1OC(F)(F)F: 45.2
O/N=C/c1ccc(OC(F)(F)F)nc1: 48.1
O/N=C/c1cnccc1OC(F)(F)F: 54.5

### C12H14N2O3S (±0.8 kcal/mol)

CO/C(CS(C)(=O)=O)=N/Cc1ccc(C#N)cc1: 0.0
C=Cc1ccc(S(=O)(=O)N[C@]23CC[C@H]2OC3)nc1: 43.7

### C3H8S (±0.2 kcal/mol)

CC(C)S: 0.0
CCCS: 1.9
CCSC: 3.8

### C8H8S (±0.4 kcal/mol)

Cc1ccc(C=S)cc1: 0.0
C=Cc1ccc(S)cc1: 3.9
C=Cc1cccc(S)c1: 4.0
C=Cc1ccccc1S: 4.5
S=CCc1ccccc1: 6.9
C=Cc1ccc(C=C)s1: 17.9
C#Cc1cscc1CC: 32.1
C#Cc1ccc(CC)s1: 33.1